Tautomeric equilibria (calculated, isolated molecules, 298.15 K, machine-learned potential, ±0.016 eV)

tautomer A: tautomer B, ΔH (A to B) (eV), ΔG (A to B) (eV), B at equilibrium (%)
- Cc1nccc(=N)[nH]1: Cc1nccc(N)n1, -0.494, -0.506, >99
- C=C1N=C(N)C=CN1: Cc1nccc(N)n1, -1.003, -1.020, >99
- C=C1NC=CC(=N)N1: Cc1nccc(N)n1, -1.150, -1.152, >99
- C=C1N=CCC(=N)N1: Cc1nccc(N)n1, -1.288, -1.287, >99